# Computed reaction enthalpies from bond strengths (gas phase, 298.15 K, bond dissociation enthalpies in kJ/mol, from a machine-learned potential, ±2 kJ/mol)

C[Si](C)(C)CC=C=CCN + Br (hydrogen bromide) -> NCC=C=CBr + C[Si](C)(C)C
Broken: C-C in C[Si](C)(C)CC=C=CCN 326.8, Br-H in Br (hydrogen bromide) 364.7
Formed: C-Br in NCC=C=CBr 239.0, C-H in C[Si](C)(C)C 424.1
ΔH = 691.5 - 663.1 = 28.4 kJ/mol